# Computed vibrations of c1ccc(-c2ccno2)cc1, C9H7NO (gas phase, harmonic)

Frequencies (harmonic, cm-1): 27, 108, 156, 276, 348, 405, 438, 491, 625, 634, 689, 690, 701, 776, 800, 858, 911, 924, 938, 938, 964, 992, 1010, 1017, 1048, 1052, 1096, 1106, 1175, 1203, 1230, 1295, 1320, 1356, 1376, 1486, 1502, 1539, 1617, 1640, 1663, 3184, 3191, 3200, 3209, 3216, 3253, 3286
Zero-point energy: 364.6 kJ/mol
Entropy at 298.15 K (vibrations below 60 cm^-1 counted as 60): 376.3 J/(mol K)
Rotational constants (GHz): 3.626, 0.698, 0.586